Isomers (calculated, gas phase, 298.15 K, machine-learned potential, ±0.2 kcal/mol)

**C10H18O**

isomer: ΔH relative to the lowest isomer listed (kcal/mol)
C=CC[C@H](O)/C=C/C(C)(C)C: 0.0
C=CC[C@H](O)/C=C\C(C)(C)C: 4.4

**C9H12N2**

CN(C)/C=C/c1ccncc1: 0.0
CN(C)/C=C\c1ccncc1: 5.3

**C12H16N2O**

CC(=O)CN(C)/C=C\c1ccc(N)cc1: 2.6
CC(=O)CN(C)/C=C/c1ccc(N)cc1: 0.0